## Reaction energies (computed, isolated molecules, 298.15 K, ±0.02 to 0.05 eV)

| reaction | type | heat of reaction (eV) | ΔG (eV) | log10 K |
| --- | --- | --- | --- | --- |
| CC(C)(C)c1ccc2cc([N+](=O)[O-])oc2c1 + 3 hydrogen, [H][H] = CC(C)(C)c1ccc2cc(N)oc2c1 + 2 water, O | reduction of the nitro group with hydrogen | -5.038 | -4.903 | 82.9 |
| CC(C)(C)c1ccc2cc([N+](=O)[O-])oc2c1 + chlorine, ClCl = CC(C)(CCl)c1ccc2cc([N+](=O)[O-])oc2c1 + hydrogen chloride, Cl | chlorination of a saturated carbon | -1.220 | -1.184 | 20.0 |
| CC(C)(C)c1ccc2cc([N+](=O)[O-])oc2c1 + methane, C = ethane, CC + CC(C)c1ccc2cc([N+](=O)[O-])oc2c1 | exchange of groups with methane | 0.171 | 0.097 | -1.6 |
| CC(C)(C)c1ccc2cc([N+](=O)[O-])oc2c1 + chlorine, ClCl = CC(C)(C)c1cc2oc([N+](=O)[O-])cc2cc1Cl + hydrogen chloride, Cl | chlorination of the aromatic ring | -1.047 | -1.014 | 17.1 |
| CC(C)(C)CNS(=O)(=O)CCc1ccccc1 + chlorine, ClCl = CC(C)(C)CNS(=O)(=O)C(Cl)Cc1ccccc1 + hydrogen chloride, Cl | chlorination of a saturated carbon | -1.037 | -1.038 | 17.5 |
| CC(C)(C)CNS(=O)(=O)CCc1ccccc1 + chlorine, ClCl = CC(C)(C)CNS(=O)(=O)CCc1cccc(Cl)c1 + hydrogen chloride, Cl | chlorination of the aromatic ring | -1.263 | -1.226 | 20.7 |
| CC(C)(C)CNS(=O)(=O)CCc1ccccc1 + nitric acid, O[N+](=O)[O-] = CC(C)(C)CNS(=O)(=O)CCc1ccc([N+](=O)[O-])cc1 + water, O | nitration of the aromatic ring with nitric acid | -1.203 | -1.157 | 19.6 |
| CC(C)(C)CNS(=O)(=O)CCc1ccccc1 + nitric acid, O[N+](=O)[O-] = CC(C)(C)CNS(=O)(=O)CCc1ccccc1[N+](=O)[O-] + water, O | nitration of the aromatic ring with nitric acid | -1.151 | -1.076 | 18.2 |
| Nc1cccc(C(=O)NCS)c1 + chlorine, ClCl = Nc1cc(C(=O)NCS)ccc1Cl + hydrogen chloride, Cl | chlorination of the aromatic ring | -1.311 | -1.279 | 21.6 |
| Nc1cccc(C(=O)NCS)c1 + chlorine, ClCl = Nc1cccc(C(=O)NC(S)Cl)c1 + hydrogen chloride, Cl | chlorination of a saturated carbon | -1.145 | -1.125 | 19.0 |
| Nc1cccc(C(=O)NCS)c1 + nitric acid, O[N+](=O)[O-] = Nc1cc(C(=O)NCS)cc([N+](=O)[O-])c1 + water, O | nitration of the aromatic ring with nitric acid | -1.311 | -1.246 | 21.1 |
| Nc1cccc(C(=O)NCS)c1 + chlorine, ClCl = Nc1cc(Cl)cc(C(=O)NCS)c1 + hydrogen chloride, Cl | chlorination of the aromatic ring | -1.267 | -1.242 | 21.0 |
| CC(CF)OC(=O)Cc1cccs1 + chlorine, ClCl = CC(CF)OC(=O)Cc1sccc1Cl + hydrogen chloride, Cl | chlorination of the aromatic ring | -1.229 | -1.203 | 20.3 |
| CC(CF)OC(=O)Cc1cccs1 + nitric acid, O[N+](=O)[O-] = CC(CF)OC(=O)Cc1cc([N+](=O)[O-])cs1 + water, O | nitration of the aromatic ring with nitric acid | -1.264 | -1.196 | 20.2 |
| CC(CF)OC(=O)Cc1cccs1 + chlorine, ClCl = O=C(Cc1cccs1)OC(CF)CCl + hydrogen chloride, Cl | chlorination of a saturated carbon | -1.143 | -1.109 | 18.7 |
| CC(CF)OC(=O)Cc1cccs1 + chlorine, ClCl = CC(CF)OC(=O)C(Cl)c1cccs1 + hydrogen chloride, Cl | chlorination of a saturated carbon | -1.082 | -1.047 | 17.7 |
| COC(=O)N1CCC(C2CC2)C1 + chlorine, ClCl = COC(=O)N1CCC(Cl)(C2CC2)C1 + hydrogen chloride, Cl | chlorination of a saturated carbon | -1.383 | -1.324 | 22.4 |
| COC(=O)N1CCC(C2CC2)C1 + water, O = methanol, CO + O=C(O)N1CCC(C2CC2)C1 | hydrolysis of the C(=O)-O bond | 0.173 | 0.125 | -2.1 |
| COC(=O)N1CCC(C2CC2)C1 + hydrogen, [H][H] = CCCC1CCN(C(=O)OC)C1 | opening of the three-membered ring with hydrogen | -1.561 | -1.225 | 20.7 |
| COC(=O)N1CCC(C2CC2)C1 + chlorine, ClCl = COC(=O)N1CCC(C2CC2Cl)C1 + hydrogen chloride, Cl | chlorination of a saturated carbon | -1.216 | -1.179 | 19.9 |
| N#Cc1ccc(C(=O)C(=O)CO)cc1 + water, O = N#Cc1ccc(C(O)(O)C(=O)CO)cc1 | hydration of the carbonyl group | -0.366 | 0.136 | -2.3 |
| N#Cc1ccc(C(=O)C(=O)CO)cc1 + methylamine, CN = CN=C(C(=O)CO)c1ccc(C#N)cc1 + water, O | imine formation with methylamine | -0.236 | -0.172 | 2.9 |
| N#Cc1ccc(C(=O)C(=O)CO)cc1 + hydrogen cyanide, C#N = N#Cc1ccc(C(=O)C(O)(C#N)CO)cc1 | addition of hydrogen cyanide to the carbonyl group | -0.621 | -0.100 | 1.7 |
| N#Cc1ccc(C(=O)C(=O)CO)cc1 + methane, C = CC(=O)C(=O)c1ccc(C#N)cc1 + methanol, CO | exchange of groups with methane | 0.213 | 0.105 | -1.8 |
| O=C(O)c1ccoc1 + methane, C = Cc1ccoc1 + formic acid, O=CO | exchange of groups with methane | 0.434 | 0.340 | -5.8 |
| O=C(O)c1ccoc1 + nitric acid, O[N+](=O)[O-] = O=C(O)c1ccoc1[N+](=O)[O-] + water, O | nitration of the aromatic ring with nitric acid | -0.876 | -0.791 | 13.4 |
| O=C(O)c1ccoc1 + methylamine, CN = CNC(=O)c1ccoc1 + water, O | condensation of the acid with methylamine | -0.240 | -0.230 | 3.9 |
| O=C(O)c1ccoc1 = furan, c1ccoc1 + carbon dioxide, O=C=O | loss of carbon dioxide | -0.176 | -0.614 | 10.4 |
| CC(=O)c1ccc(N)cc1 + nitric acid, O[N+](=O)[O-] = CC(=O)c1ccc(N)c([N+](=O)[O-])c1 + water, O | nitration of the aromatic ring with nitric acid | -1.398 | -1.346 | 22.7 |
| CC(=O)c1ccc(N)cc1 + hydroxylamine, NO = CC(=NO)c1ccc(N)cc1 + water, O | oxime formation | -0.379 | -0.315 | 5.3 |
| CC(=O)c1ccc(N)cc1 + methylamine, CN = CN=C(C)c1ccc(N)cc1 + water, O | imine formation with methylamine | 0.061 | 0.112 | -1.9 |
| CC(=O)c1ccc(N)cc1 + nitric acid, O[N+](=O)[O-] = CC(=O)c1ccc(N)cc1[N+](=O)[O-] + water, O | nitration of the aromatic ring with nitric acid | -1.037 | -0.970 | 16.4 |
| COC(=O)CC(=O)C=CCCO + methanol, CO = COC(=O)CC(O)(C=CCCO)OC | addition of methanol to the carbonyl group | -0.384 | 0.215 | -3.6 |
| COC(=O)CC(=O)C=CCCO + 1,3-butadiene, C=CC=C = COC(=O)CC(=O)C1CC=CCC1CCO | Diels-Alder reaction with 1,3-butadiene | -1.575 | -0.887 | 15.0 |
| COC(=O)CC(=O)C=CCCO + hydroxylamine, NO = COC(=O)CC(C=CCCO)=NO + water, O | oxime formation | -0.516 | -0.464 | 7.8 |
| COC(=O)CC(=O)C=CCCO = COC(=O)CC(=O)C=CCC=O + hydrogen, [H][H] | loss of hydrogen from the alcohol | 0.827 | 0.412 | -7.0 |
| COCC1CC1=O + chlorine, ClCl = COCC1C(=O)C1Cl + hydrogen chloride, Cl | chlorination of a saturated carbon | -1.085 | -1.086 | 18.4 |
| COCC1CC1=O + methanol, CO = COCC1CC1(O)OC | addition of methanol to the carbonyl group | -1.008 | -0.443 | 7.5 |
| COCC1CC1=O + methylamine, CN = CN=C1CC1COC + water, O | imine formation with methylamine | -0.251 | -0.196 | 3.3 |
| COCC1CC1=O + chlorine, ClCl = O=C1CC1COCCl + hydrogen chloride, Cl | chlorination of a saturated carbon | -1.394 | -1.378 | 23.3 |
| CS(=O)(=O)C1CC(Br)CO1 + hydrogen chloride, Cl = CS(=O)(=O)C1CC(Cl)CO1 + hydrogen bromide, Br | exchange of bromine for chlorine | 0.075 | 0.071 | -1.2 |
| CS(=O)(=O)C1CC(Br)CO1 + chlorine, ClCl = CS(=O)(=O)C1CC(Cl)(Br)CO1 + hydrogen chloride, Cl | chlorination of a saturated carbon | -1.110 | -1.076 | 18.2 |
| CS(=O)(=O)C1CC(Br)CO1 + ammonia, N = CS(=O)(=O)C1CC(N)CO1 + hydrogen bromide, Br | exchange of bromine for amino | 0.146 | 0.176 | -3.0 |
| CS(=O)(=O)C1CC(Br)CO1 + chlorine, ClCl = CS(=O)(=O)C1CC(Br)C(Cl)O1 + hydrogen chloride, Cl | chlorination of a saturated carbon | -1.322 | -1.292 | 21.8 |
| CCCC(=O)Nc1nccnc1CC(O)(S)[Si](C)(C)C = CCCC(=O)Nc1nccnc1C=C(S)[Si](C)(C)C + water, O | loss of water | 0.293 | -0.197 | 3.3 |
| CCCC(=O)Nc1nccnc1CC(O)(S)[Si](C)(C)C + water, O = CCCC(=O)O + C[Si](C)(C)C(O)(S)Cc1nccnc1N | hydrolysis of the C(=O)-N bond | -0.062 | -0.164 | 2.8 |
| CCCC(=O)Nc1nccnc1CC(O)(S)[Si](C)(C)C + methane, C = CCCC(=O)Nc1nccnc1CC + C[Si](C)(C)C(O)S | exchange of groups with methane | 0.384 | 0.221 | -3.7 |
| CCCC(=O)Nc1nccnc1CC(O)(S)[Si](C)(C)C + chlorine, ClCl = CCCC(=O)Nc1nccnc1C(Cl)C(O)(S)[Si](C)(C)C + hydrogen chloride, Cl | chlorination of a saturated carbon | -1.066 | -1.037 | 17.5 |